# Electron affinities of radicals (computed, gas phase, 298.15 K, machine-learned potential, ±1.5 kJ/mol)

| radical | anion | electron affinity (kJ/mol) |
| --- | --- | --- |
| [C]#CS | [C-]#CS | 280.7 |
| C#C[S] | C#C[S-] | 248.9 |